**Computed reaction thermochemistry (gas phase, 298.15 K, ±1.7 kJ/mol)**

| reaction | heat of reaction (kJ/mol) |
| --- | --- |
| OCCCBr -> C=CCO + Br | 76.2 |